## Geometry (computed, gas phase, Å, at the energy minimum)

29
C12H12N2O3
C 0.7501 0.3402 3.0483
C 0.1521 -0.1570 -1.8122
C 0.8302 -1.4394 -1.4670
O 0.0298 1.5013 2.5954
N -1.2727 2.9402 -0.3718
C -0.1156 0.0746 -3.1452
H -1.0006 1.3837 -4.6094
C -0.1451 -0.8738 3.1525
H -1.2583 3.4677 1.6139
C -0.7896 1.2352 -3.5607
O 0.2876 -2.0440 -0.4035
C -0.2470 1.5654 1.2887
H -0.4914 -1.1812 2.1689
H 0.8292 -3.9896 -0.8905
O 1.7309 -1.9126 -2.1156
H -1.7015 3.0750 -2.9161
H -1.0020 -0.6620 3.7898
C -0.8894 1.9755 -1.2713
H 0.1981 -0.6638 -3.8696
H 0.3539 -3.6561 0.7997
C -1.1794 2.1720 -2.6341
C -0.9686 2.7330 0.8736
C -0.2115 0.8120 -0.8457
H 1.5838 0.1579 2.3728
H 0.4164 -1.6960 3.5962
C 0.9020 -3.2906 -0.0614
N 0.1284 0.6353 0.4677
H 1.9502 -3.1393 0.1842
H 1.1301 0.6363 4.0222

Structure: CCOc1cnc2cccc(C(=O)OC)c2n1

30
C12H14O4
H -0.4312 -6.1625 -2.3221
C -0.6603 -3.0852 -1.3407
O 1.1481 3.5469 -0.3541
C -1.0243 1.8412 0.2977
H -0.2506 -5.6435 -0.6322
C 0.7243 3.5571 0.7829
H -1.9159 0.0517 -1.3738
C 0.4557 -1.7114 0.2843
O 2.7733 4.6419 1.4126
C -0.1001 -5.3585 -1.6741
C -0.3327 -0.6188 -0.0692
H 1.1982 -1.5812 1.0586
H 0.9249 -3.7702 -0.0425
C -0.6555 3.0553 1.1298
H 1.0039 4.8713 2.4329
O -0.8932 -4.2347 -2.0148
C -1.4564 -1.9971 -1.7067
H -2.0627 1.5507 0.4655
H 1.7574 3.2813 2.5939
H -0.7057 2.8324 2.1945
H -0.9214 2.0722 -0.7639
H 2.7869 4.4255 0.4707
H -2.1905 -2.1329 -2.4874
H 0.9577 -5.1599 -1.8498
O 0.7584 0.8000 1.4651
H -1.3517 3.8724 0.9270
C 0.3004 -2.9422 -0.3383
C 1.5763 4.1067 1.8973
C -0.1201 0.6705 0.6315
C -1.2931 -0.7792 -1.0747

Structure: COc1ccc(C(=O)CCC(=O)CO)cc1

51
C18H28N2O2S
H -0.6594 0.9797 3.4782
S 2.0631 -0.1159 1.6037
H 2.0650 -0.8366 -2.4004
H 0.6798 4.0016 -1.1564
C -1.3558 -0.6887 0.7491
H 1.4957 2.6189 -1.8587
C 0.4556 -0.3914 -4.4327
N -0.5258 2.3213 -1.3550
C 0.4479 0.7309 1.6300
O 4.2104 -0.9843 3.8253
H -1.3753 -2.8202 0.7380
H 1.2067 2.6652 -0.1218
H -2.7149 1.4643 -0.7146
H 0.2801 -0.7752 4.7094
H -2.7926 1.1628 -3.1062
H -1.2881 1.3559 0.8575
H 0.2020 -2.1646 1.1733
H 4.7850 -1.7316 4.0348
C -0.5725 0.5990 0.4943
C 0.1359 0.0235 -2.0088
C -0.6764 0.9044 -1.0291
H 2.1399 0.5666 -1.3365
H -3.8906 0.0381 -2.3134
C 2.9558 -1.4719 3.7746
C -0.3747 0.1414 2.8414
H -2.5134 0.1374 2.3580
H 0.4000 -1.8342 3.3145
H 2.2337 0.5213 3.9221
C 1.5589 -0.3211 -1.5833
C 0.1672 0.6307 -3.4274
H -0.4065 -0.9205 -2.0949
H -0.3213 -2.1501 -0.5066
C 0.7794 2.9195 -1.0972
H 1.5730 -0.9825 -0.7222
O 2.6909 -2.6238 3.9934
H 0.6664 1.7816 1.8122
N -2.4867 -0.5423 -0.1793
H -1.8791 -1.4613 2.7503
C 1.9641 -0.3998 3.4032
C 0.5209 -0.8043 3.6459
C -1.6507 -0.5193 2.2503
H -0.7715 1.1177 -3.6697
H 0.9330 1.4050 -3.4812
H -2.3616 -0.5502 -2.9702
H -1.2258 2.8368 -0.8364
C -2.2164 0.5703 -1.1109
C 0.6824 -1.2581 -5.2404
C -2.8398 0.2876 -2.4616
H 0.8844 -2.0101 -5.9616
H -2.6216 -1.3968 -0.7033
C -0.6562 -2.0269 0.5202

Structure: C#CC[C@@H](C)[C@@]1(NC)[C@@H](C)N[C@]2(C)C[C@H]3C[C@@H](C(=O)O)S[C@H]3[C@@H]12

51
C18H28N2O2S
H 0.6148 1.7332 2.1751
H -1.8822 2.2312 0.4961
H -0.2988 3.2334 2.0612
N -0.3118 0.8404 -1.1457
C -0.8240 2.0684 -1.7467
C -2.4703 2.2965 3.1143
H -1.7370 -2.5296 1.8886
H -1.5132 0.4507 2.9312
C -2.0671 -0.5763 -0.1695
C 0.8553 -2.7016 -0.4410
H -2.9868 0.6326 1.9974
H 0.6889 0.9615 -1.0600
H 0.5988 2.6352 0.6621
C 0.1052 -0.6337 0.7964
C -3.1377 -0.0879 -1.1213
C 3.4948 0.5105 -2.3895
C 3.2046 -1.5942 -1.0781
H 0.5236 -3.2895 -1.2971
H 4.3620 0.6831 -4.0353
H -0.3043 2.2038 -2.6936
H -3.5699 0.8559 -0.7879
C -0.3547 -2.0672 0.2840
H -2.5411 -0.8297 0.7802
C -0.0101 2.3381 1.5134
C 1.7206 -1.5041 -0.7968
H 3.4484 -2.0455 -2.0401
H 4.7563 -0.0760 -0.7866
H -1.0433 -1.5714 -1.5560
H 3.7091 -2.1630 -0.2947
H -2.7279 0.0508 -2.1207
H -0.0777 -3.0606 2.1821
H -1.8872 1.9952 -1.9555
C 3.6981 -0.1258 -1.0303
H -0.6612 2.9692 -1.1452
H -1.1058 -3.9378 1.0338
O 2.5125 1.0847 -2.7766
O 4.5733 0.3010 -3.1739
H -3.1052 4.0927 4.3431
H -0.0279 -0.5723 1.8768
C -0.8489 -2.9509 1.4175
S 2.7294 0.7359 0.2597
C -2.8072 3.2543 3.7645
H 2.0456 -1.2857 1.2812
C -0.8726 0.3814 0.1341
C 1.6049 -0.6848 0.4790
C -2.0757 1.1455 2.3025
N -1.4539 -1.8096 -0.6558
H -3.9339 -0.8279 -1.1809
H 1.2416 -0.9505 -1.6073
H 1.3934 -3.3670 0.2390
C -1.2438 1.5574 1.0733

Structure: C#CC[C@@H](C)[C@]1(NC)[C@@H](C)N[C@@]2(C)C[C@@H]3C[C@@H](C(=O)O)S[C@H]3[C@@H]12

14
C5H8O
C -0.3386 -0.6631 -1.4374
H -1.5429 -2.4095 -1.4349
H 0.8877 1.1130 -1.2660
H -0.2647 -0.2169 1.2420
H -1.9422 -1.2638 -0.1367
O -0.2487 -0.6762 -2.6511
H 1.6934 1.1616 2.1461
C 0.3372 0.3996 -0.6644
H 1.5115 2.2705 0.7800
C 0.9804 1.5892 1.4407
C -1.1322 -1.7183 -0.7064
C 0.2964 0.5119 0.6676
H -0.4968 -2.2588 -0.0054
H 0.2595 2.1608 2.0259

Structure: C/C=C/C(C)=O